Computed acidities (gas phase, 298.15 K, from a machine-learned potential, ±0.019 eV)

**CSCC(F)CC#N**

ion formed: atom | deprotonation enthalpy (eV)
- CSCC(F)[CH-]C#N: C | 15.444

**FC(Cl)CS**

- FC(Cl)C[S-]: S | 14.874